Deprotonation enthalpies (computed, isolated molecules, 298.15 K, ±2 kJ/mol)

N#CC(F)CC(F)F:

ion formed	atom	deprotonation enthalpy (kJ/mol)
N#C[C-](F)CC(F)F	C	1513

CC(C)c1ncc(N)cn1:

ion formed	atom	deprotonation enthalpy (kJ/mol)
CC(C)c1ncc([NH-])cn1	N	1494

CC(=O)OC1C=CC(CCl)C=C1:

ion formed	atom	deprotonation enthalpy (kJ/mol)
[CH2-]C(=O)OC1C=CC(CCl)C=C1	C	1531

CC(C)(C)C(N)Cc1ccccc1:

ion formed	atom	deprotonation enthalpy (kJ/mol)
CC(C)(C)C([NH-])Cc1ccccc1	N	1619

COC(NF)C(=O)O:

ion formed	atom	deprotonation enthalpy (kJ/mol)
COC(NF)C(=O)[O-]	O	1368
COC([N-]F)C(=O)O	N	1452

CC(=O)OCNC(=O)c1cccc(C(C)C)c1:

ion formed	atom	deprotonation enthalpy (kJ/mol)
CC(=O)OC[N-]C(=O)c1cccc(C(C)C)c1	N	1454
[CH2-]C(=O)OCNC(=O)c1cccc(C(C)C)c1	C	1506

COC(=O)CC(C)(C)c1nc(C(N)=O)ncc1C#N:

ion formed	atom	deprotonation enthalpy (kJ/mol)
COC(=O)CC(C)(C)c1nc(C([NH-])=O)ncc1C#N	N	1453
COC(=O)[CH-]C(C)(C)c1nc(C(N)=O)ncc1C#N	C	1486

NC(=O)CC=NCCc1ccccc1:

ion formed	atom	deprotonation enthalpy (kJ/mol)
NC(=O)[CH-]C=NCCc1ccccc1	C	1454
[NH-]C(=O)CC=NCCc1ccccc1	N	1486

CC(=O)Oc1ccc2nc(C=O)[nH]c2c1:

ion formed	atom	deprotonation enthalpy (kJ/mol)
CC(=O)Oc1ccc2nc(C=O)[n-]c2c1	N	1382
[CH2-]C(=O)Oc1ccc2nc(C=O)[nH]c2c1	C	1483

COC(=O)C(O)C=Cc1ccc(N)cc1:

ion formed	atom	deprotonation enthalpy (kJ/mol)
COC(=O)[C-](O)C=Cc1ccc(N)cc1	C	1457
COC(=O)C(O)C=Cc1ccc([NH-])cc1	N	1492
COC(=O)C([O-])C=Cc1ccc(N)cc1	O	1529